Computed bonds broken and formed (gas phase, 298.15 K, bond dissociation enthalpies in kJ/mol, from a machine-learned potential, ±1.9 kJ/mol)

CP(C)CCCCl + N -> CP(C)CN + CCCl: ΔH 44.0 kJ/mol
  broken: C-C in CP(C)CCCCl 351.1, N-H in N 448.6
  formed: C-N in CP(C)CN 331.0, C-H in CCCl 424.7